## Reaction enthalpies from bond strengths, calculated (isolated molecules, 298.15 K, bond dissociation enthalpies in kcal/mol, machine-learned potential, ±0.5 kcal/mol)

COCC(=O)F + CCl (chloromethane) → C (methane) + COC(Cl)C(=O)F; broken H-C in COCC(=O)F 86.8, C-Cl in CCl (chloromethane) 83.6; formed H-C in C (methane) 104.7, C-Cl in COC(Cl)C(=O)F 68.8; ΔH 170.4 - 173.5 = -3.1 kcal/mol